# Calculated bond dissociation enthalpy by substituent (isolated molecules, 298.15 K, ±0.6 kcal/mol)

| substituent | molecule | product | bond dissociation enthalpy (kcal/mol) |
| --- | --- | --- | --- |
| H | CCNC(=O)c1ccccc1 | CCNC(=O)c1c[c]ccc1 + [H] | 112.7 |
| hydroxymethyl | CC(CO)NC(=O)c1ccccc1 | CC(CO)NC(=O)c1c[c]ccc1 + [H] | 112.8 |
| formyl | CC(C=O)NC(=O)c1ccccc1 | CC(C=O)NC(=O)c1c[c]ccc1 + [H] | 112.8 |
| ethynyl | C#CC(C)NC(=O)c1ccccc1 | C#CC(C)NC(=O)c1c[c]ccc1 + [H] | 112.8 |
| methylsulfonyl | CC(NC(=O)c1ccccc1)S(C)(=O)=O | CC(NC(=O)c1c[c]ccc1)S(C)(=O)=O + [H] | 113.0 |